Computed forces (meV/Å, ±9) and positions (Å), a distorted molecule. Atoms in the order of the SMILES, hydrogens last

O=C(O)C=C=CCCO

Energy above the relaxed shape: 5022 meV

{"atoms": ["O", "C", "O", "C", "C", "C", "C", "C", "O", "H", "H", "H", "H", "H", "H", "H", "H"],
 "forces": [[8367.0, 2317.0, -2864.0], [-7061.0, -3956.0, 3876.0], [-2886.0, -6668.0, 5958.0], [2796.0, 806.0, -309.0], [-15394.0, 12878.0, -4259.0], [7873.0, -11581.0, 981.0], [1072.0, 130.0, 1665.0], [4233.0, -395.0, -1314.0], [2249.0, -1691.0, 3492.0], [3342.0, 5550.0, -6141.0], [1461.0, -1558.0, 429.0], [728.0, 1743.0, 1760.0], [926.0, -1610.0, -1105.0], [-1716.0, 2914.0, -746.0], [-1766.0, 1071.0, -1419.0], [-2126.0, 341.0, 1834.0], [-2101.0, -290.0, -1841.0]],
 "positions": [[-0.538, 1.656, -1.433], [-1.64, 1.582, -1.244], [-2.572, 2.594, -1.391], [-2.029, 0.175, -0.487], [-0.857, -0.689, -0.184], [-0.084, -1.485, 0.158], [0.934, -1.378, 1.221], [2.037, -0.43, 0.709], [1.722, 0.931, 0.259], [-2.241, 3.082, -2.001], [-3.113, 0.293, -0.198], [-0.133, -2.43, -0.598], [0.445, -0.765, 2.089], [1.475, -2.44, 1.552], [2.86, -0.466, 1.556], [2.739, -0.865, -0.191], [1.022, 0.928, -0.334]]}

Bond to hydrogen, length, relaxed length, force on H away from its neighbour:
O3–H10 0.848 0.965 8911
C4–H11 1.128 1.080 -1457
C6–H12 1.211 1.084 -2488
C7–H13 1.170 1.088 -2051
C7–H14 1.237 1.091 -3452
C8–H15 1.182 1.089 -2280
C8–H16 1.221 1.094 -2695
O9–H17 0.917 0.966 2794